## Reaction energies (computed, gas phase, 298.15 K, from a machine-learned potential, ±2 kJ/mol)

reaction	type	reaction enthalpy (kJ/mol)	Gibbs energy of reaction (kJ/mol)	log10 K
O=C1CC(F)CN1 + ClCl (chlorine) → O=C1CC(F)C(Cl)N1 + Cl (hydrogen chloride)	chlorination of a saturated carbon	-132.9	-130.2	22.8
O=C1CC(F)CN1 + ClCl (chlorine) → O=C1CC(F)(Cl)CN1 + Cl (hydrogen chloride)	chlorination of a saturated carbon	-125.7	-122.8	21.5